## Reaction thermochemistry (calculated, isolated molecules, 298.15 K, machine-learned potential, ±3 kJ/mol)

reaction,reaction enthalpy (kJ/mol),Gibbs energy of reaction (kJ/mol)
CCOc1cc(Br)sn1 + C = CC + COc1cc(Br)sn1,24.5,21.4